## Enthalpies of isomers, calculated (isolated molecules, 298.15 K)

### C3H7BO2S2 (±0.4 kcal/mol)

{"isomer": "OB(O)[C@H]1CSCS1", "enthalpy_above_the_lowest_of_these_kcal_per_mol": 0.0}
{"isomer": "CSCC(=S)B(O)O", "enthalpy_above_the_lowest_of_these_kcal_per_mol": 12.6}

### C14H17FS (±0.7 kcal/mol)

{"isomer": "Fc1cccc2c1C[C@H]1[C@@H](CCC[C@@H]1S)C2", "enthalpy_above_the_lowest_of_these_kcal_per_mol": 0.0}
{"isomer": "C=C[C@H](S/C=C/C(C)C)c1ccc(F)cc1", "enthalpy_above_the_lowest_of_these_kcal_per_mol": 43.7}

### C11H11N3O5 (±0.8 kcal/mol)

{"isomer": "COC(=O)/C(=N/O)[C@H]1Cc2ncncc2[C@@H]1C(=O)O", "enthalpy_above_the_lowest_of_these_kcal_per_mol": 0.0}
{"isomer": "Cc1cc([C@H](O)c2cnc(C(=O)[C@@H](O)C=O)o2)n[nH]1", "enthalpy_above_the_lowest_of_these_kcal_per_mol": 12.0}